Electron affinities of radicals (computed, gas phase, 298.15 K, machine-learned potential, ±0.02 eV):

radical          anion             electron affinity (eV)
[NH]CCN=CCC1CC1  [NH-]CCN=CCC1CC1  0.969
[NH]CCC=NCCO     [NH-]CCC=NCCO     1.063
NCCC=NCC[O]      NCCC=NCC[O-]      2.427